Calculated positions (Å) and forces (eV/Å, ±0.009), distorted molecules. Atoms in the order of the SMILES, hydrogens last

# COc1ccc(COC(=O)CF)cc1

Energy above the relaxed shape: 0.400 eV

25
positions, forces
C 0.755 -1.766 4.035 0.971 -1.656 0.222
O 0.808 -2.225 2.697 0.049 0.226 0.157
C 0.767 -1.269 1.744 0.373 -1.105 -1.794
C 0.684 0.091 1.939 -0.223 0.503 0.069
C 0.644 0.962 0.849 0.386 0.425 -0.542
C 0.768 0.505 -0.495 -0.735 1.022 2.795
C 0.677 1.463 -1.601 0.622 1.210 0.098
O -0.686 1.755 -1.998 0.637 0.511 1.073
C -1.218 0.905 -2.815 -0.892 -2.020 -3.070
O -0.686 -0.036 -3.399 -0.391 1.403 1.414
C -2.675 1.293 -3.109 0.135 -2.537 1.494
F -3.223 0.443 -4.043 0.233 0.368 0.251
C 0.863 -0.849 -0.651 -0.171 -1.703 -0.761
C 0.860 -1.747 0.412 0.089 0.380 0.476
H 0.740 -2.686 4.653 0.269 0.634 -0.317
H 1.609 -1.135 4.279 0.021 -0.067 0.039
H -0.145 -1.265 4.214 -1.377 1.000 0.279
H 0.630 0.466 2.942 -0.048 0.340 0.184
H 0.570 2.042 1.061 0.012 -0.629 -0.225
H 1.069 2.456 -1.289 -0.207 -0.743 -0.342
H 1.215 1.074 -2.445 0.152 0.103 -0.540
H -2.733 2.273 -3.435 -0.118 1.929 -0.726
H -3.227 1.175 -2.157 0.115 0.159 -0.501
H 0.852 -1.255 -1.660 0.210 0.045 0.135
H 0.962 -2.811 0.224 -0.111 0.196 0.129

# O=C(O)[C@@H](NCCO)[C@H]1CO1

Energy above the relaxed shape: 1.571 eV

22
positions, forces
O 3.074 -0.822 0.402 1.001 -1.548 2.130
C 2.265 -0.253 -0.206 0.803 3.269 -4.846
O 2.718 0.464 -1.421 -1.163 -1.394 2.608
C 0.749 -0.128 -0.028 1.717 -3.003 1.370
N 0.127 0.563 -1.082 3.345 6.033 4.073
C -0.610 1.780 -0.584 0.612 -0.249 -1.092
C -1.905 1.421 0.083 -0.593 2.090 2.796
O -1.803 0.757 1.420 -0.008 1.210 -2.442
C 0.352 -1.595 0.014 -0.692 1.070 0.734
C 0.110 -2.317 1.236 2.860 1.463 3.325
O -0.960 -1.808 0.588 -2.030 0.284 -1.299
H 1.856 0.809 -1.692 -0.141 0.355 -0.654
H 0.678 0.233 1.012 -0.666 0.414 -0.615
H -0.461 0.094 -1.582 -4.150 -3.974 -3.515
H -0.845 2.359 -1.507 0.076 -0.139 0.758
H 0.038 2.403 0.069 -0.298 -0.588 -0.460
H -2.558 0.913 -0.580 -0.498 -1.022 -0.533
H -2.437 2.396 0.290 0.525 -0.940 -0.046
H -1.581 -0.134 1.154 0.010 -0.774 0.396
H 0.539 -2.203 -0.824 0.156 -0.370 -1.199
H 0.308 -3.336 1.258 -0.243 -1.902 -0.238
H 0.423 -1.851 2.224 -0.627 -0.284 -1.253

# C=CO[C@@H](/C=C/CC)OC

Energy above the relaxed shape: 7.245 eV

24
positions, forces
C 0.568 -2.596 1.331 -3.318 1.416 -0.501
C -0.066 -1.373 1.185 2.623 -3.662 -0.368
O 0.742 -0.336 1.565 -3.204 2.510 0.497
C -0.038 0.878 1.308 -2.038 -1.456 -4.578
C -0.092 1.030 -0.361 -8.480 9.368 9.962
C 0.688 0.655 -1.184 4.257 -3.255 -7.581
C 0.703 0.845 -2.694 9.562 -8.000 4.455
C 0.480 -0.549 -3.395 5.379 7.318 -1.869
O -1.482 0.943 1.572 1.618 -0.595 -1.696
C -1.850 0.986 2.944 8.566 -5.481 -2.570
H -0.118 -3.380 0.882 1.735 0.217 1.099
H 1.440 -2.608 2.004 -0.438 -0.722 -0.819
H -1.005 -1.291 0.603 0.859 0.648 0.668
H 0.391 1.716 1.742 1.291 1.204 1.019
H -0.613 2.080 -0.487 -0.318 -2.323 -0.224
H 1.275 0.106 -0.578 3.517 -3.271 0.195
H 0.280 1.634 -2.847 -5.783 8.277 -2.697
H 1.857 1.186 -2.714 -2.070 -0.842 -0.970
H 0.545 -0.280 -4.388 -0.029 -0.192 -2.457
H -0.381 -0.692 -3.125 -8.880 -3.120 2.592
H 1.263 -1.074 -3.113 2.903 -3.162 1.380
H -2.771 0.893 2.986 -8.618 0.194 0.682
H -1.429 -0.042 3.241 -0.537 1.575 1.019
H -1.307 1.750 3.263 1.405 3.352 2.762

# C[Si](C)(C)COO

Energy above the relaxed shape: 0.195 eV

19
positions, forces
C 0.585 1.850 -0.277 -0.016 -0.004 -0.008
Si 0.135 0.050 -0.457 0.039 0.026 -0.011
C -0.925 -0.224 -1.969 -0.009 -0.015 0.011
C 1.667 -1.008 -0.517 -0.001 -0.014 -0.001
C -0.915 -0.474 1.031 -0.158 -0.066 0.192
O -0.132 -0.273 2.190 -0.082 0.192 0.454
O -0.928 -0.678 3.368 0.604 -4.699 -2.833
H 1.174 2.196 -1.128 -0.003 -0.006 0.001
H -0.306 2.476 -0.211 0.006 -0.003 -0.005
H 1.174 2.010 0.626 0.004 0.003 0.012
H -0.387 0.066 -2.873 0.004 0.003 0.006
H -1.843 0.364 -1.926 0.004 -0.001 0.001
H -1.202 -1.274 -2.072 -0.002 0.009 -0.001
H 2.287 -0.758 -1.379 -0.011 0.001 0.012
H 1.408 -2.066 -0.584 0.010 0.013 -0.005
H 2.264 -0.868 0.384 -0.001 -0.004 -0.002
H -1.197 -1.528 0.945 -0.017 -0.003 -0.006
H -1.837 0.117 1.083 0.032 -0.002 -0.032
H -1.034 0.088 3.803 -0.403 4.572 2.216

# CC#C/C(O)=C\C(=O)CC1CC1

Energy above the relaxed shape: 0.870 eV

24
positions, forces
C -1.166 -4.517 0.058 1.477 -4.545 -0.523
C -1.576 -3.255 0.204 -3.771 13.318 1.330
C -1.895 -1.969 0.316 2.080 -7.839 -0.730
C -2.355 -0.634 0.483 -0.059 -0.354 0.033
O -3.638 -0.504 0.923 -0.029 0.071 0.011
C -1.640 0.484 0.252 0.092 0.095 -0.036
C -0.248 0.490 -0.220 -0.041 0.008 0.013
O 0.385 -0.518 -0.473 0.009 -0.009 -0.006
C 0.354 1.874 -0.388 0.019 0.001 0.014
C 1.807 1.854 -0.754 -0.006 0.005 0.003
C 2.830 1.784 0.338 0.017 -0.006 -0.022
C 2.653 3.057 -0.447 -0.017 0.016 0.005
H -1.827 -5.058 -0.616 0.035 -0.258 -0.064
H -1.162 -5.030 1.018 0.067 -0.255 0.030
H -0.157 -4.540 -0.350 0.129 -0.203 -0.052
H -3.999 -1.385 1.048 0.003 -0.023 -0.006
H -2.130 1.431 0.432 -0.001 -0.008 0.001
H -0.241 2.399 -1.142 -0.008 0.007 -0.013
H 0.204 2.427 0.545 0.001 -0.004 -0.002
H 2.043 1.311 -1.657 0.000 -0.008 -0.004
H 2.468 1.767 1.355 -0.005 0.002 0.017
H 3.719 1.198 0.162 -0.004 0.001 0.007
H 3.424 3.330 -1.150 0.002 -0.001 0.003
H 2.175 3.890 0.049 0.010 -0.012 -0.010

# C=C[SiH2]CCF

Energy above the relaxed shape: 1.069 eV

15
positions, forces
C -2.103 1.254 0.510 -4.099 7.041 1.552
C -1.719 0.184 0.017 2.267 -5.981 -3.525
Si -0.394 -0.886 0.659 1.767 0.756 2.299
C 1.163 -0.997 -0.407 -3.126 3.534 -0.981
C 1.782 0.415 -0.699 -1.331 -2.750 1.079
F 2.837 0.207 -1.473 2.199 -0.142 -2.425
H -2.938 1.934 0.071 1.535 -1.309 0.563
H -1.715 1.640 1.420 0.337 0.209 0.779
H -2.057 -0.182 -0.944 -0.646 0.226 -0.228
H -0.817 -2.223 1.018 -0.350 -0.550 -0.144
H 0.042 -0.245 2.016 -0.337 -0.411 -0.941
H 1.826 -1.627 0.009 2.493 -2.011 1.625
H 0.807 -1.465 -1.302 0.065 -0.095 -0.962
H 2.233 0.782 0.182 -0.417 0.940 1.359
H 1.082 1.062 -1.187 -0.356 0.541 -0.049